## Calculated isomers (gas phase, 298.15 K)

### C13H19N3O4 (±0.9 kcal/mol)

isomer                                                        enthalpy above the lowest of these (kcal/mol)
COCO[C@@]1(C(=O)Nc2cncc(C)n2)CCCCO1                           0.0
CO[C@@](CO)(C[C@@]12OCC[C@@H]1N[C@H]2O)c1ccncn1               34.2
C#C[C@@H](CO)[C@]12C[C@@H](NC(C)=O)C[C@@]1([N+](=O)[O-])CCN2  81.9

### C9H15NO2S (±0.2 kcal/mol)

isomer                               enthalpy above the lowest of these (kcal/mol)
COC(=O)[C@@H]1CS[C@H]2CCN[C@H]2C1    0.0
COC(=O)[C@@H]1CS[C@H]2CCN[C@@H]2C1   0.7
COC(=O)[C@@H]1CS[C@@H]2CCN[C@@H]2C1  1.2
COC(=O)[C@@H]1CS[C@@H]2CCN[C@H]2C1   5.4

### C13H13NO (±0.2 kcal/mol)

isomer                               enthalpy above the lowest of these (kcal/mol)
COc1ccc([C@@H]2C[C@@H]2/C=C\C#N)cc1  0.0
COc1ccc([C@@H]2C[C@H]2/C=C\C#N)cc1   0.1
COc1ccc([C@@H]2C[C@H]2/C=C/C#N)cc1   0.6
COc1ccc([C@@H]2C[C@@H]2/C=C/C#N)cc1  0.6